Electron affinities of radicals, calculated (isolated molecules, 298.15 K, from a machine-learned potential, ±0.03 eV)

radical	anion	electron affinity (eV)
[NH]CC1CCC1=O	[NH-]CC1CCC1=O	1.216
NC[C]1CCC1=O	NC[C-]1CCC1=O	1.829
NCC1C[CH]C1=O	NCC1C[CH-]C1=O	1.972
CC(C)C([CH]C=O)C1(F)CCC1C(=O)Nc1coc([N+](=O)[O-])n1	CC(C)C([CH-]C=O)C1(F)CCC1C(=O)Nc1coc([N+](=O)[O-])n1	3.322
CC(C)C(CC=O)C1(F)CC[C]1C(=O)Nc1coc([N+](=O)[O-])n1	CC(C)C(CC=O)C1(F)CC[C-]1C(=O)Nc1coc([N+](=O)[O-])n1	2.688
CC(C)C(CC=O)C1(F)CCC1C(=O)[N]c1coc([N+](=O)[O-])n1	CC(C)C(CC=O)C1(F)CCC1C(=O)[N-]c1coc([N+](=O)[O-])n1	3.729